Reaction energies (calculated, gas phase, 298.15 K, ±0.03 eV)

{"reaction": "C=CC(OC=CC(C)C)c1ccccc1 + Br → CC(C)C=COC(CCBr)c1ccccc1", "reaction_enthalpy_ev": -0.844, "gibbs_energy_of_reaction_ev": -0.353, "log10_k": 6.0}
{"reaction": "CC(=O)CC=C=CC(F)F + [H][H] → CC(O)CC=C=CC(F)F", "reaction_enthalpy_ev": -0.647, "gibbs_energy_of_reaction_ev": -0.245, "log10_k": 4.1}